## Computed geometry of COC(=O)[C@@H]1CC[C@H](C(=O)O)CC1, C9H14O4 (gas phase, Å, at the energy minimum)

27
C9H14O4
C 3.250 -2.670 0.604
O 2.605 -1.452 0.221
C 1.322 -1.599 -0.160
O 0.766 -2.667 -0.198
C 0.695 -0.267 -0.488
C 0.430 0.510 0.808
C -0.195 1.865 0.500
C -1.488 1.715 -0.307
C -2.609 1.118 0.516
O -3.369 0.257 0.157
O -2.708 1.695 1.735
C -1.249 0.903 -1.577
C -0.592 -0.443 -1.284
H 4.256 -2.390 0.893
H 3.269 -3.367 -0.230
H 2.723 -3.131 1.437
H 1.426 0.299 -1.073
H -0.246 -0.076 1.440
H 1.359 0.640 1.362
H 0.506 2.453 -0.096
H -0.384 2.416 1.419
H -1.845 2.715 -0.574
H -3.466 1.278 2.164
H -2.192 0.747 -2.099
H -0.603 1.492 -2.234
H -0.383 -0.966 -2.217
H -1.277 -1.075 -0.719

Rotational constants (GHz): 1.650, 0.419, 0.406